Calculated reaction enthalpies from bond strengths (isolated molecules, 298.15 K, bond dissociation enthalpies in kJ/mol, ±2 kJ/mol):

CC(=O)OCOC(=O)CC1CC1 + water, O -> acetic acid, CC(=O)O + O=C(CC1CC1)OCO; broken C-O in CC(=O)OCOC(=O)CC1CC1 403.4, O-H in water, O 496.4; formed C-O in acetic acid, CC(=O)O 457.5, O-H in O=C(CC1CC1)OCO 449.3; ΔH 899.8 - 906.8 = -7.0 kJ/mol

CC(=O)OCOC(=O)CCl + chlorine, ClCl -> hydrogen chloride, Cl + O=C(CCl)OCOC(=O)CCl; broken H-C in CC(=O)OCOC(=O)CCl 412.2, Cl-Cl in chlorine, ClCl 242.0; formed H-Cl in hydrogen chloride, Cl 431.1, C-Cl in O=C(CCl)OCOC(=O)CCl 312.8; ΔH 654.2 - 743.9 = -89.7 kJ/mol